# Calculated geometry of COC(=O)c1ccccc1O, C8H8O3 (gas phase, Å, at the energy minimum)

19
C8H8O3
H 2.8803 1.9921 -2.0458
H 0.5286 2.7211 -2.3210
C 2.0921 1.4778 -1.5140
H -2.1994 -1.4844 2.6995
H -1.1880 -2.9554 2.6346
C 1.3895 -0.2444 -0.0019
H 1.6055 -1.0770 0.6501
H -2.0888 1.1337 -0.6459
O -1.4984 1.6897 -1.1894
C 0.7847 1.8941 -1.6754
C 0.0561 0.1627 -0.1494
H -2.3908 -2.6235 1.3560
C -1.0347 -0.5139 0.5644
H 3.4292 0.0848 -0.5554
O -2.2106 -0.1977 0.4727
C 2.4049 0.4044 -0.6751
O -0.6309 -1.5204 1.3396
C -0.2484 1.2426 -0.9960
C -1.6810 -2.1862 2.0525

Rotational constants (GHz): 2.189, 0.838, 0.608